Electron affinities of radicals, calculated (gas phase, 298.15 K, ±0.6 kcal/mol):

radical,anion,electron affinity (kcal/mol)
CCc1cccc2ccc([N]C(C)=O)cc12,CCc1cccc2ccc([N-]C(C)=O)cc12,63.4
[CH2]C(=O)Nc1ccc2cccc(CC)c2c1,[CH2-]C(=O)Nc1ccc2cccc(CC)c2c1,46.9
CN(C)c1ccc2cccc(C([O])=O)c2c1,CN(C)c1ccc2cccc(C(=O)[O-])c2c1,82.7